# Calculated enthalpies of homolysis (gas phase, 298.15 K)

## C=CC1CC(NC(C)=O)C(=O)O1 (±2 kJ/mol)

bond	radicals formed	enthalpy of homolysis (kJ/mol)
C-C	[CH]=C (vinyl radical) + CC(=O)NC1C[CH]OC1=O	419.7
C-N	C=CC1C[CH]C(=O)O1 + CC([NH])=O	384.4
C-N	C=CC1CC([NH])C(=O)O1 + C[C]=O (acetyl radical)	406.5
C-C	C=CC1CC(N[C]=O)C(=O)O1 + [CH3] (methyl radical)	376.3
C-H	[CH]=CC1CC(NC(C)=O)C(=O)O1 + [H] (hydrogen atom)	467.7
C-H	C=[C]C1CC(NC(C)=O)C(=O)O1 + [H] (hydrogen atom)	460.1
C-H	C=C[C]1CC(NC(C)=O)C(=O)O1 + [H] (hydrogen atom)	346.9
C-H	C=CC1[CH]C(NC(C)=O)C(=O)O1 + [H] (hydrogen atom)	427.8
C-H	C=CC1C[C](NC(C)=O)C(=O)O1 + [H] (hydrogen atom)	355.1
N-H	C=CC1CC([N]C(C)=O)C(=O)O1 + [H] (hydrogen atom)	452.7
C-H	[CH2]C(=O)NC1CC(C=C)OC1=O + [H] (hydrogen atom)	411.7

## COC(=O)c1cccc(C(=O)CBr)c1 (±2 kJ/mol)

bond	radicals formed	enthalpy of homolysis (kJ/mol)
C-O	[CH3] (methyl radical) + [O]C(=O)c1cccc(C(=O)CBr)c1	370.0
C-O	C[O] (methoxy radical) + O=[C]c1cccc(C(=O)CBr)c1	423.6
C-C	CO[C]=O + O=C(CBr)c1c[c]ccc1	451.2
C-C	COC(=O)c1c[c]ccc1 + O=[C]CBr	407.0
C-C	COC(=O)c1cccc([C]=O)c1 + [CH2]Br	341.7
C-Br	[CH2]C(=O)c1cccc(C(=O)OC)c1 + [Br] (bromine atom)	260.2
C-H	[CH2]OC(=O)c1cccc(C(=O)CBr)c1 + [H] (hydrogen atom)	416.0
C-H	COC(=O)c1[c]ccc(C(=O)CBr)c1 + [H] (hydrogen atom)	476.9
C-H	COC(=O)c1c[c]cc(C(=O)CBr)c1 + [H] (hydrogen atom)	473.6
C-H	COC(=O)c1cc[c]c(C(=O)CBr)c1 + [H] (hydrogen atom)	470.5
C-H	COC(=O)c1cccc(C(=O)[CH]Br)c1 + [H] (hydrogen atom)	384.2
C-H	COC(=O)c1[c]c(C(=O)CBr)ccc1 + [H] (hydrogen atom)	472.3

## COCCOC=CCO (±2 kJ/mol)

bond	radicals formed	enthalpy of homolysis (kJ/mol)
C-O	[CH3] (methyl radical) + [O]CCOC=CCO	350.5
C-O	C[O] (methoxy radical) + [CH2]COC=CCO	359.7
C-C	[CH2]OC + [CH2]OC=CCO	355.2
C-O	[CH2]COC + [O]C=CCO	269.9
C-O	COCC[O] + [CH]=CCO	421.6
C-C	[CH]=COCCOC + [CH2]O	414.7
C-O	[CH2]C=COCCOC + [OH] (hydroxyl radical)	330.3
C-H	[CH2]OCCOC=CCO + [H] (hydrogen atom)	404.4
C-H	CO[CH]COC=CCO + [H] (hydrogen atom)	400.2
C-H	COC[CH]OC=CCO + [H] (hydrogen atom)	408.9
C-H	COCCO[C]=CCO + [H] (hydrogen atom)	450.7
C-H	COCCOC=[C]CO + [H] (hydrogen atom)	464.3
C-H	COCCOC=C[CH]O + [H] (hydrogen atom)	330.5
O-H	COCCOC=CC[O] + [H] (hydrogen atom)	443.5

## N#CC1SCCCSCC1(Cc1nncn1C=O)C(Cl)=NO (±3 kJ/mol)

bond	radicals formed	enthalpy of homolysis (kJ/mol)
C-C	[C]#N + O=Cn1cnnc1CC1(C(Cl)=NO)[CH]SCCCSC1	458.0
C-C	N#CC1SCCCSC[C]1C(Cl)=NO + [CH2]c1nncn1C=O	252.7
C-C	[CH2]C1(C(Cl)=NO)CSCCCSC1C#N + O=Cn1[c]nnc1	471.9
C-N	N#CC1SCCCSCC1(CC1=NN=C[N]1)C(Cl)=NO + [CH]=O (formyl radical)	360.9
C-C	N#CC1SCCCSC[C]1Cc1nncn1C=O + ON=[C]Cl	372.1
C-Cl	N#CC1SCCCSCC1([C]=NO)Cc1nncn1C=O + [Cl] (chlorine atom)	368.7
N-O	[N]=C(Cl)C1(Cc2nncn2C=O)CSCCCSC1C#N + [OH] (hydroxyl radical)	264.3
C-H	N#C[C]1SCCCSCC1(Cc1nncn1C=O)C(Cl)=NO + [H] (hydrogen atom)	349.1
C-H	N#CC1S[CH]CCSCC1(Cc1nncn1C=O)C(Cl)=NO + [H] (hydrogen atom)	380.2
C-H	N#CC1SC[CH]CSCC1(Cc1nncn1C=O)C(Cl)=NO + [H] (hydrogen atom)	391.6
C-H	N#CC1SCC[CH]SCC1(Cc1nncn1C=O)C(Cl)=NO + [H] (hydrogen atom)	384.5
C-H	N#CC1SCCCS[CH]C1(Cc1nncn1C=O)C(Cl)=NO + [H] (hydrogen atom)	390.6
C-H	N#CC1SCCCSCC1([CH]c1nncn1C=O)C(Cl)=NO + [H] (hydrogen atom)	379.9
C-H	N#CC1SCCCSCC1(Cc1nn[c]n1C=O)C(Cl)=NO + [H] (hydrogen atom)	499.3
C-H	N#CC1SCCCSCC1(Cc1nncn1[C]=O)C(Cl)=NO + [H] (hydrogen atom)	394.7
O-H	N#CC1SCCCSCC1(Cc1nncn1C=O)C(Cl)=N[O] + [H] (hydrogen atom)	361.4

## O=C(NCO)OCCc1ccccc1 (±2 kJ/mol)

bond	radicals formed	enthalpy of homolysis (kJ/mol)
C-N	O=[C]OCCc1ccccc1 + [NH]CO	433.6
C-N	[NH]C(=O)OCCc1ccccc1 + [CH2]O	414.4
C-O	[CH2]NC(=O)OCCc1ccccc1 + [OH] (hydroxyl radical)	393.1
C-O	O=[C]NCO + [O]CCc1ccccc1	426.1
C-O	[O]C(=O)NCO + [CH2]Cc1ccccc1	387.0
C-C	[CH2]OC(=O)NCO + [CH2]c1ccccc1 (benzyl radical)	329.5
C-C	[CH2]COC(=O)NCO + [c]1ccccc1 (phenyl radical)	438.0
N-H	O=C([N]CO)OCCc1ccccc1 + [H] (hydrogen atom)	458.7
C-H	O=C(N[CH]O)OCCc1ccccc1 + [H] (hydrogen atom)	405.4
O-H	[O]CNC(=O)OCCc1ccccc1 + [H] (hydrogen atom)	451.7
C-H	O=C(NCO)O[CH]Cc1ccccc1 + [H] (hydrogen atom)	416.8
C-H	O=C(NCO)OC[CH]c1ccccc1 + [H] (hydrogen atom)	378.8
C-H	O=C(NCO)OCCc1[c]cccc1 + [H] (hydrogen atom)	471.4
C-H	O=C(NCO)OCCc1c[c]ccc1 + [H] (hydrogen atom)	472.5
C-H	O=C(NCO)OCCc1cc[c]cc1 + [H] (hydrogen atom)	472.4

## C[SiH2][SiH3] (±1.5 kJ/mol)

bond	radicals formed	enthalpy of homolysis (kJ/mol)
C-Si	[CH3] (methyl radical) + [SiH2][SiH3]	358.2
Si-Si	C[SiH2] + [SiH3]	324.2
C-H	[CH2][SiH2][SiH3] + [H] (hydrogen atom)	420.5
Si-H	C[SiH][SiH3] + [H] (hydrogen atom)	375.8
Si-H	C[SiH2][SiH2] + [H] (hydrogen atom)	370.7

## FCCOCOCC(F)F (±2 kJ/mol)

bond	radicals formed	enthalpy of homolysis (kJ/mol)
C-F	[F] (fluorine atom) + [CH2]COCOCC(F)F	470.6
C-C	[CH2]F + [CH2]OCOCC(F)F	373.2
C-O	[CH2]CF + [O]COCC(F)F	356.8
C-O	[O]CCF + [CH2]OCC(F)F	378.3
C-O	[CH2]OCCF + [O]CC(F)F	376.8
C-O	[O]COCCF + [CH2]C(F)F	357.5
C-C	[CH2]OCOCCF + F[CH]F	382.1
C-F	F[CH]COCOCCF + [F] (fluorine atom)	503.6
C-H	F[CH]COCOCC(F)F + [H] (hydrogen atom)	419.0
C-H	FC[CH]OCOCC(F)F + [H] (hydrogen atom)	397.1
C-H	FCCO[CH]OCC(F)F + [H] (hydrogen atom)	411.5
C-H	FCCOCO[CH]C(F)F + [H] (hydrogen atom)	404.3
C-H	FCCOCOC[C](F)F + [H] (hydrogen atom)	429.4

## O=S(=O)(CO)NCC1CC1 (±2 kJ/mol)

bond	radicals formed	enthalpy of homolysis (kJ/mol)
C-S	O=[S](=O)NCC1CC1 + [CH2]O	294.1
C-O	[CH2]S(=O)(=O)NCC1CC1 + [OH] (hydroxyl radical)	400.3
N-S	O=[S](=O)CO + [NH]CC1CC1	311.8
C-N	[NH]S(=O)(=O)CO + [CH2]C1CC1	367.6
C-C	[CH2]NS(=O)(=O)CO + [CH]1CC1	394.0
C-H	O=S(=O)([CH]O)NCC1CC1 + [H] (hydrogen atom)	389.9
O-H	[O]CS(=O)(=O)NCC1CC1 + [H] (hydrogen atom)	450.8
N-H	O=S(=O)(CO)[N]CC1CC1 + [H] (hydrogen atom)	424.2
C-H	O=S(=O)(CO)N[CH]C1CC1 + [H] (hydrogen atom)	389.5
C-H	O=S(=O)(CO)NC[C]1CC1 + [H] (hydrogen atom)	449.2
C-H	O=S(=O)(CO)NCC1[CH]C1 + [H] (hydrogen atom)	456.0